Calculated reaction thermochemistry (gas phase, 298.15 K, from a machine-learned potential, ±0.7 kcal/mol):

reaction: type | ΔH (kcal/mol) | Gibbs energy of reaction (kcal/mol) | log10 K
- COc1cc([N+](=O)[O-])c2ccc(S)cc2n1 + water, O -> COc1ccc2ccc(S)cc2n1 + nitric acid, O[N+](=O)[O-]: reverse of the nitration of the aromatic ring with nitric acid | 24.9 | 23.5 | -17.2
- COc1ccc2ccc(S)c(Cl)c2n1 + hydrogen chloride, Cl -> COc1ccc2ccc(S)cc2n1 + chlorine, ClCl: reverse of the chlorination of the aromatic ring | 28.4 | 27.6 | -20.2
- O=C(O)CCC(F)OC(=O)CCl + hydrogen chloride, Cl -> CC(=O)OC(F)CCC(=O)O + chlorine, ClCl: reverse of the chlorination of a saturated carbon | 22.5 | 20.7 | -15.2
- CNC(=O)CCC(F)OC(C)=O + water, O -> CC(=O)OC(F)CCC(=O)O + methylamine, CN: reverse of the condensation of the acid with methylamine | 6.1 | 5.4 | -3.9
- C=S + CCOc1ccccc1 -> S=CCOc1ccccc1 + methane, C: reverse of the exchange of groups with methane | -5.2 | -3.8 | 2.8
- S=CCOc1cccc(Cl)c1 + hydrogen chloride, Cl -> S=CCOc1ccccc1 + chlorine, ClCl: reverse of the chlorination of the aromatic ring | 29.2 | 28.5 | -20.9
- NS(=O)(=O)CCl + hydrogen bromide, Br -> NS(=O)(=O)CBr + hydrogen chloride, Cl: reverse of the exchange of bromine for chlorine | -2.4 | -2.3 | 1.7
- NS(=O)(=O)C(Cl)Br + hydrogen chloride, Cl -> NS(=O)(=O)CBr + chlorine, ClCl: reverse of the chlorination of a saturated carbon | 23.0 | 22.2 | -16.3
- CC(C)(Br)C=CCBr -> C=C(C)C=CCBr + hydrogen bromide, Br: reverse of the addition of hydrogen bromide to the C=C bond | 14.6 | 3.6 | -2.6
- C=C(C)C=CCN + hydrogen bromide, Br -> C=C(C)C=CCBr + ammonia, N: reverse of the exchange of bromine for amino | -5.7 | -6.3 | 4.6
- Clc1cccc(-c2cscc2-c2ccccc2)c1 + hydrogen chloride, Cl -> c1ccc(-c2cscc2-c2ccccc2)cc1 + chlorine, ClCl: reverse of the chlorination of the aromatic ring | 29.6 | 29.2 | -21.4
- Clc1scc(-c2ccccc2)c1-c1ccccc1 + hydrogen chloride, Cl -> c1ccc(-c2cscc2-c2ccccc2)cc1 + chlorine, ClCl: reverse of the chlorination of the aromatic ring | 25.3 | 25.2 | -18.5